# Reaction enthalpies from bond strengths (calculated, gas phase, 298.15 K, bond dissociation enthalpies in kJ/mol, ±2 kJ/mol)

CCC(O)CC + hydrogen ([H][H]) -> CCC(C)O + methane (C)
Broken: C-C in CCC(O)CC 376.3, H-H in hydrogen ([H][H]) 435.4
Formed: C-H in CCC(C)O 427.2, C-H in methane (C) 438.0
ΔH = 811.7 - 865.2 = -53.5 kJ/mol

FC(F)(F)CC#CCC(F)(F)F + hydrogen fluoride (F) -> FCC#CCC(F)(F)F + fluoroform (FC(F)F)
Broken: C-C in FC(F)(F)CC#CCC(F)(F)F 367.0, F-H in hydrogen fluoride (F) 570.3
Formed: C-F in FCC#CCC(F)(F)F 409.1, C-H in fluoroform (FC(F)F) 446.1
ΔH = 937.3 - 855.2 = 82.1 kJ/mol

COOC(=O)CCO + chlorine (ClCl) -> COOC(=O)CC(O)Cl + hydrogen chloride (Cl)
Broken: C-H in COOC(=O)CCO 397.5, Cl-Cl in chlorine (ClCl) 242.0
Formed: C-Cl in COOC(=O)CC(O)Cl 349.8, H-Cl in hydrogen chloride (Cl) 431.1
ΔH = 639.5 - 780.9 = -141.4 kJ/mol

OCC(CC1CCC1)C1CCC1 + water (O) -> hydroxymethylcyclobutane (OCC1CCC1) + (2-hydroxyethyl)cyclobutane (OCCC1CCC1)
Broken: C-C in OCC(CC1CCC1)C1CCC1 363.7, O-H in water (O) 496.4
Formed: C-O in hydroxymethylcyclobutane (OCC1CCC1) 389.5, C-H in (2-hydroxyethyl)cyclobutane (OCCC1CCC1) 412.9
ΔH = 860.1 - 802.4 = 57.7 kJ/mol

CCOC(=O)C(C)N + methane (C) -> CC(=O)C(C)N + ethanol (CCO)
Broken: C-O in CCOC(=O)C(C)N 415.8, C-H in methane (C) 438.0
Formed: C-C in CC(=O)C(C)N 349.2, O-H in ethanol (CCO) 438.5
ΔH = 853.8 - 787.7 = 66.1 kJ/mol